# Computed electron affinities of radicals (gas phase, 298.15 K, machine-learned potential, ±3 kJ/mol)

radical	anion	electron affinity (kJ/mol)
[CH2]C(=O)NCOc1cc(Cl)ccc1SCc1nnno1	[CH2-]C(=O)NCOc1cc(Cl)ccc1SCc1nnno1	238
CC(=O)[N]COc1cc(Cl)ccc1SCc1nnno1	CC(=O)[N-]COc1cc(Cl)ccc1SCc1nnno1	356